**Calculated isomers (gas phase, 298.15 K)**

C11H11F3O3 (±3 kJ/mol):

isomer: enthalpy above the lowest of these (kJ/mol)
O=C(O)[C@@H](COC(F)(F)F)Cc1ccccc1: 0
O=C(CCO)OCc1ccc(C(F)(F)F)cc1: 42
O=C(OCCc1ccccc1)[C@@H](O)C(F)(F)F: 51

C11H13NO4 (±3 kJ/mol):

CC(=O)O[C@@H](O)CC(=O)Cc1ccncc1: 0
O=[N+]([O-])c1ccc(C[C@@H](CO)[C@H]2CO2)cc1: 416

C10H18N4O2S2 (±3 kJ/mol):

CSC1(S(=O)(=O)Nc2ncn[nH]2)CCCCCC1: 0
CNc1cc[nH]c1S[C@@H]1CCNC[C@H]1S(N)(=O)=O: 18
CCOC[C@@](C)(CC(N)=O)c1[nH]nnc1SCS: 25

C10H12O (±0.9 kJ/mol):

C=CO[C@@H](C=C)/C=C\C#CC: 0
C=CO[C@@H](C=C)/C=C/C#CC: 5

C12H18O (±1 kJ/mol):

C=CC[C@@H](C=C)C[C@H](C=C)C(C)=O: 0
C=CC[C@@H](C=C)C[C@@H](C=C)C(C)=O: 1

C8H5BrN2OS (±1 kJ/mol):

O/N=C/c1ccc2nc(Br)sc2c1: 0
O/N=C\c1ccc2nc(Br)sc2c1: 8

C8H13N3 (±2 kJ/mol):

CC(C)(C)Nc1ccncn1: 0
CNc1ncc(C(C)C)cn1: 6
NCc1cc(N)cc(CN)c1: 28
CC(C)c1cnc(CN)nc1: 31
CC(C)c1ncc(CN)cn1: 31
CN(C)c1cnccc1CN: 99
C1CCCc2[nH]nnc2CC1: 102
CCC[C@@H](C)c1cncnn1: 133

C7H12N2O (±1.9 kJ/mol):

CC(=O)CC[C@@](C)(N)C#N: 0
C=C(C)[C@@](N)(C#N)CCO: 77
C=CCC[C@@](N)(C#N)CO: 85
C=CCC[C@@](N)(C#N)OC: 118